Electron affinities of radicals, calculated (isolated molecules, 298.15 K, ±0.5 kcal/mol)

| radical | anion | electron affinity (kcal/mol) |
| --- | --- | --- |
| C=C(C)CC([O])=NC | C=C(C)CC([O-])=NC | 63.2 |
| [C]#CCC(CF)=NC | [C-]#CCC(CF)=NC | 75.8 |